## Calculated enthalpies of homolysis (gas phase, 298.15 K, ±0.5 kcal/mol)

### CN(C)CC(N)C(N)=O

| bond | radicals formed | enthalpy of homolysis (kcal/mol) |
| --- | --- | --- |
| N-H | CN(C)CC(N)C([NH])=O + hydrogen atom, [H] | 113.7 |
| C-N | CN(C)CC(N)[C]=O + amino radical, [NH2] | 101.4 |
| N-H | CN(C)CC([NH])C(N)=O + hydrogen atom, [H] | 100.6 |
| C-H | CN(C)[CH]C(N)C(N)=O + hydrogen atom, [H] | 95.3 |
| C-H | [CH2]N(C)CC(N)C(N)=O + hydrogen atom, [H] | 93.0 |
| C-N | CN(C)C[CH]C(N)=O + amino radical, [NH2] | 82.9 |
| C-N | C[N]C + [CH2]C(N)C(N)=O | 81.8 |
| C-C | CN(C)C[CH]N + N[C]=O | 81.6 |
| C-H | CN(C)C[C](N)C(N)=O + hydrogen atom, [H] | 80.9 |
| C-N | methyl radical, [CH3] + C[N]CC(N)C(N)=O | 78.2 |
| C-C | [CH2]N(C)C + N[CH]C(N)=O | 66.8 |

### CN(C)CC(N)CC#N

| bond | radicals formed | enthalpy of homolysis (kcal/mol) |
| --- | --- | --- |
| C-C | [CH2]C(N)CN(C)C + [C]#N | 121.8 |
| N-H | CN(C)CC([NH])CC#N + hydrogen atom, [H] | 101.4 |
| C-H | CN(C)CC(N)[CH]C#N + hydrogen atom, [H] | 93.2 |
| C-H | CN(C)[CH]C(N)CC#N + hydrogen atom, [H] | 92.9 |
| C-H | [CH2]N(C)CC(N)CC#N + hydrogen atom, [H] | 92.6 |
| C-H | CN(C)C[C](N)CC#N + hydrogen atom, [H] | 90.6 |
| C-N | CN(C)C[CH]CC#N + amino radical, [NH2] | 87.7 |
| C-N | C[N]C + [CH2]C(N)CC#N | 80.6 |
| C-N | methyl radical, [CH3] + C[N]CC(N)CC#N | 77.3 |
| C-C | CN(C)C[CH]N + [CH2]C#N | 75.7 |
| C-C | [CH2]N(C)C + N#CC[CH]N | 75.6 |

### CN(C)CC(N)CF

| bond | radicals formed | enthalpy of homolysis (kcal/mol) |
| --- | --- | --- |
| C-F | [CH2]C(N)CN(C)C + fluorine atom, [F] | 113.1 |
| N-H | CN(C)CC([NH])CF + hydrogen atom, [H] | 100.7 |
| C-H | CN(C)CC(N)[CH]F + hydrogen atom, [H] | 100.6 |
| C-H | [CH2]N(C)CC(N)CF + hydrogen atom, [H] | 93.1 |
| C-H | CN(C)[CH]C(N)CF + hydrogen atom, [H] | 93.0 |
| C-H | CN(C)C[C](N)CF + hydrogen atom, [H] | 88.5 |
| C-N | CN(C)C[CH]CF + amino radical, [NH2] | 87.7 |
| C-C | CN(C)C[CH]N + [CH2]F | 83.7 |
| C-N | C[N]C + [CH2]C(N)CF | 79.8 |
| C-N | methyl radical, [CH3] + C[N]CC(N)CF | 77.6 |
| C-C | [CH2]N(C)C + N[CH]CF | 73.8 |